# Computed bond dissociation enthalpies (isolated molecules, 298.15 K, some bonds left out, ±0.03 eV)

## CCC(O)C(=O)OCO

bond	radicals formed	bond dissociation enthalpy (eV)
C-C	ethyl radical, [CH2]C + O=C([CH]O)OCO	3.273
C-H	CC[C](O)C(=O)OCO + hydrogen atom, [H]	3.574
C-O	CC[CH]C(=O)OCO + hydroxyl radical, [OH]	3.908
C-C	methyl radical, [CH3] + [CH2]C(O)C(=O)OCO	3.968
C-C	CC[CH]O + O=[C]OCO	3.987
C-O	CCC(O)C([O])=O + [CH2]O	4.136
C-H	CCC(O)C(=O)O[CH]O + hydrogen atom, [H]	4.276
C-H	C[CH]C(O)C(=O)OCO + hydrogen atom, [H]	4.345
C-O	CCC(O)[C]=O + [O]CO	4.356
C-O	[CH2]OC(=O)C(O)CC + hydroxyl radical, [OH]	4.378
C-H	[CH2]CC(O)C(=O)OCO + hydrogen atom, [H]	4.419
O-H	CCC(O)C(=O)OC[O] + hydrogen atom, [H]	4.674
O-H	CCC([O])C(=O)OCO + hydrogen atom, [H]	4.789

## C=Cc1cc(OC)no1

bond	radicals formed	bond dissociation enthalpy (eV)
C-O	C=Cc1cc([O])no1 + methyl radical, [CH3]	3.049
C-H	[CH2]Oc1cc(C=C)on1 + hydrogen atom, [H]	4.319
C-H	C=[C]c1cc(OC)no1 + hydrogen atom, [H]	4.613
C-O	C=Cc1c[c]no1 + methoxy radical, C[O]	4.692
C-H	[CH]=Cc1cc(OC)no1 + hydrogen atom, [H]	4.896
C-H	C=Cc1[c]c(OC)no1 + hydrogen atom, [H]	5.299
C-C	vinyl radical, [CH]=C + COc1c[c]on1	5.386

## CS(=O)(=O)C(c1nnns1)C(n1ncnc1C(F)=NO)[N+](=O)[O-]

bond	radicals formed	bond dissociation enthalpy (eV)
C-S	C[S](=O)=O + O=[N+]([O-])C([CH]c1nnns1)n1ncnc1C(F)=NO	2.434
N-O	CS(=O)(=O)C(c1nnns1)C(n1ncnc1C(=[N])F)[N+](=O)[O-] + hydroxyl radical, [OH]	2.914
C-S	methyl radical, [CH3] + O=[N+]([O-])C(C(c1nnns1)[S](=O)=O)n1ncnc1C(F)=NO	3.149
C-C	CS(=O)(=O)[CH]c1nnns1 + O=[N+]([O-])[CH]n1ncnc1C(F)=NO	3.332
C-N	CS(=O)(=O)C([CH][N+](=O)[O-])c1nnns1 + ON=C(F)C1=NC=N[N]1	3.736
C-H	CS(=O)(=O)[C](c1nnns1)C(n1ncnc1C(F)=NO)[N+](=O)[O-] + hydrogen atom, [H]	3.914
O-H	CS(=O)(=O)C(c1nnns1)C(n1ncnc1C(F)=N[O])[N+](=O)[O-] + hydrogen atom, [H]	3.955
C-H	CS(=O)(=O)C([C](n1ncnc1C(F)=NO)[N+](=O)[O-])c1nnns1 + hydrogen atom, [H]	4.262
C-C	CS(=O)(=O)[CH]C(n1ncnc1C(F)=NO)[N+](=O)[O-] + [c]1nnns1	4.495
C-H	[CH2]S(=O)(=O)C(c1nnns1)C(n1ncnc1C(F)=NO)[N+](=O)[O-] + hydrogen atom, [H]	4.545
C-F	CS(=O)(=O)C(c1nnns1)C(n1ncnc1[C]=NO)[N+](=O)[O-] + fluorine atom, [F]	5.150
C-H	CS(=O)(=O)C(c1nnns1)C(n1n[c]nc1C(F)=NO)[N+](=O)[O-] + hydrogen atom, [H]	5.200
C-C	CS(=O)(=O)C(c1nnns1)C(n1[c]ncn1)[N+](=O)[O-] + ON=[C]F	5.324

## C#Cc1ccc(B(OCc2ccncc2)OC(=O)O)c(C)n1

bond	radicals formed	bond dissociation enthalpy (eV)
C-O	C#Cc1ccc(B([O])OC(=O)O)c(C)n1 + [CH2]c1ccncc1	3.329
C-H	C#Cc1ccc(B(O[CH]c2ccncc2)OC(=O)O)c(C)n1 + hydrogen atom, [H]	3.675
C-H	C#Cc1ccc(B(OCc2ccncc2)OC(=O)O)c([CH2])n1 + hydrogen atom, [H]	3.964
C-C	C#Cc1ccc(B(OCc2ccncc2)OC(=O)O)[c]n1 + methyl radical, [CH3]	4.264
C-O	C#Cc1ccc(B([O])OCc2ccncc2)c(C)n1 + O=[C]O	4.347
C-C	C#Cc1ccc(B(O[CH2])OC(=O)O)c(C)n1 + [c]1ccncc1	4.356
C-H	C#Cc1ccc(B(OCc2c[c]ncc2)OC(=O)O)c(C)n1 + hydrogen atom, [H]	4.650
O-H	C#Cc1ccc(B(OCc2ccncc2)OC([O])=O)c(C)n1 + hydrogen atom, [H]	4.734
C-H	C#Cc1c[c]c(B(OCc2ccncc2)OC(=O)O)c(C)n1 + hydrogen atom, [H]	4.813
C-O	C#Cc1ccc(B(O[C]=O)OCc2ccncc2)c(C)n1 + hydroxyl radical, [OH]	4.905
C-H	C#Cc1ccc(B(OCc2[c]cncc2)OC(=O)O)c(C)n1 + hydrogen atom, [H]	4.908
C-H	C#Cc1[c]cc(B(OCc2ccncc2)OC(=O)O)c(C)n1 + hydrogen atom, [H]	4.945
C-B	C#Cc1cc[c]c(C)n1 + O=C(O)O[B]OCc1ccncc1	5.150
C-H	[C]#Cc1ccc(B(OCc2ccncc2)OC(=O)O)c(C)n1 + hydrogen atom, [H]	5.746
C-C	[C]#C + Cc1n[c]ccc1B(OCc1ccncc1)OC(=O)O	5.751
B-O	C#Cc1ccc([B]OCc2ccncc2)c(C)n1 + [O]C(=O)O	5.755